# Enthalpies of isomers, computed (gas phase, 298.15 K)

## C4H9NO2S2 (±0.8 kJ/mol)

isomer	ΔH relative to the lowest isomer listed (kJ/mol)
CS(=O)(=O)C/N=C\CS	8
CS(=O)(=O)C/N=C/CS	0

## C6H13N3O (±1.9 kJ/mol)

isomer	ΔH relative to the lowest isomer listed (kJ/mol)
N/C(=N\O)[C@@H](N)C1CCC1	221
ON[C@@]12CCN[C@@H]1CCN2	210
C[C@@H]1N(C=O)CCN1CN	61
NC[C@@H]1CNC[C@H]1C(N)=O	0

## C14H26N4O5S (±1.4 kJ/mol)

isomer	ΔH relative to the lowest isomer listed (kJ/mol)
O=[N+]([O-])[C@@H]1NCO[C@@H]2CCCCC[C@@]21NS(=O)(=O)[C@H]1CCCNC1	38
O=[N+]([O-])[C@@H]1NCO[C@@H]2CCCCC[C@@]21NS(=O)(=O)[C@@H]1CCCNC1	15
O=[N+]([O-])[C@@H]1NCO[C@H]2CCCCC[C@@]21NS(=O)(=O)[C@H]1CCCNC1	2
O=[N+]([O-])[C@@H]1NCO[C@@H]2CCCCC[C@]21NS(=O)(=O)[C@@H]1CCCNC1	0